Geometry (calculated, isolated molecules, Å, at the energy minimum)

57
C20H33N2PS
H 4.844 1.061 -2.937
H 0.689 1.754 -3.658
H -2.720 -4.406 -0.104
C 2.631 0.020 -1.013
C -2.006 -1.714 0.550
H 2.396 -0.959 -0.588
C 4.363 2.892 -3.942
S 0.902 2.140 2.135
C -2.251 1.442 3.591
C -1.127 0.193 1.898
C 2.725 1.258 -3.218
H 3.591 4.636 -4.932
H -3.322 -0.998 4.327
H -2.681 -3.238 3.459
H -0.207 -4.038 0.107
H -3.828 -3.526 -1.185
C 3.350 3.697 -4.454
H 0.750 0.972 -0.640
C -2.510 -1.098 3.601
H 2.112 2.082 -0.611
H -3.076 -1.459 0.527
C 2.027 3.284 -4.350
H -1.585 -1.196 4.179
C 1.787 1.082 -0.318
H -1.485 1.284 4.354
H -2.608 2.822 1.975
H -1.399 0.095 -0.129
H 0.264 -3.888 -1.598
C -0.792 1.687 1.673
H 5.395 3.204 -4.022
C -2.742 -2.375 2.794
H 2.889 1.072 1.540
C 4.050 1.684 -3.330
H -0.937 1.952 0.625
C 2.398 -0.037 -2.524
H -0.334 -0.237 2.520
H 1.353 -0.294 -2.712
H 0.683 -2.602 -0.463
C -0.076 -3.340 -0.720
P -1.639 -2.469 -1.122
H -0.878 -2.668 1.950
C -1.766 2.472 2.575
N -1.846 -2.614 1.665
H 1.551 -0.070 1.486
N -1.149 -0.531 0.627
H 3.005 -0.840 -2.948
H -3.281 0.272 2.115
C 1.721 2.073 -3.735
H -2.585 -4.567 -1.874
H 1.234 3.901 -4.748
H -3.172 1.734 4.095
H -3.756 -2.367 2.389
H -1.300 3.345 3.029
H 3.690 0.204 -0.811
C -2.806 -3.882 -1.057
C -2.401 0.168 2.763
C 1.864 0.934 1.193

Structure: CP(C)[C@H]1NCC[C@H]2CC[C@@H](SCCCCc3ccccc3)[C@@H]2N1

29
C8H17N2OP
H 1.877 -0.114 3.362
H -1.959 3.646 2.172
H -1.514 -1.874 -2.544
C -1.013 0.237 -2.524
C -1.085 1.494 0.332
H 0.209 -1.531 -2.592
H 2.198 -2.402 1.241
O -2.192 2.890 1.629
P 0.284 -0.947 1.752
C 0.031 1.147 -1.885
H 0.643 -3.252 1.131
H 1.314 -0.827 -0.454
N -0.954 2.516 1.081
H -0.998 0.353 -3.609
H 1.243 1.202 2.375
C 1.608 0.177 2.347
H -1.553 -1.319 -0.276
H -2.015 0.515 -2.189
H -2.067 1.043 0.203
H 1.011 0.915 -2.313
H 0.980 1.503 0.011
H -0.176 2.195 -2.104
C 0.326 -0.555 -0.062
C 0.120 0.945 -0.364
H 2.502 0.126 1.721
H 1.346 -2.906 2.715
C -0.740 -1.216 -2.149
C 1.217 -2.526 1.703
N -0.644 -1.436 -0.709

Structure: CP(C)[C@H]1NCCC[C@H]1/C=N/O